# Calculated isomers (gas phase, 298.15 K)

## C9H12N2OSSi (±0.2 kcal/mol)

isomer: relative enthalpy (kcal/mol)
C#Cc1sncc1/C(=N\O)[Si](C)(C)C: 0.1
C#Cc1sncc1/C(=N/O)[Si](C)(C)C: 0.0

## C12H14N2O3 (±0.3 kcal/mol)

CN(C)[C@H](C=O)/C=C\c1ccc([N+](=O)[O-])cc1: 0.6
CN(C)[C@H](C=O)/C=C/c1ccc([N+](=O)[O-])cc1: 0.0

## C10H16N2O3 (±0.2 kcal/mol)

O=C(O)N1CC[C@H]2O[C@H]3CNC[C@@H]3[C@@H]2C1: 24.6
O=C(O)N1CC[C@H]2O[C@H]3CNC[C@@H]3[C@H]2C1: 13.9
O=C(O)N1CC[C@H]2O[C@H]3CNC[C@H]3[C@H]2C1: 1.6
O=C(O)N1CC[C@H]2O[C@H]3CNC[C@H]3[C@@H]2C1: 0.0

## C13H15NO3 (±0.3 kcal/mol)

C=C[C@H](N/C=C/OC(C)=O)Oc1ccccc1: 4.3
C=C[C@H](N/C=C\OC(C)=O)Oc1ccccc1: 0.0

## C10H8N2O (±0.2 kcal/mol)

O/N=C\c1ccc2cccnc2c1: 2.9
O/N=C/c1ccc2cccnc2c1: 0.0

## C18H26N2O (±0.3 kcal/mol)

CN(C)[C@H]1CC[C@H]2[C@H](CCC[C@@H]2C(=O)c2cccnc2)C1: 3.7
CN(C)[C@H]1CC[C@H]2[C@@H](CCC[C@H]2C(=O)c2cccnc2)C1: 2.8
CN(C)[C@H]1CC[C@@H]2[C@H](CCC[C@H]2C(=O)c2cccnc2)C1: 0.7
CN(C)[C@H]1CC[C@H]2[C@@H](CCC[C@@H]2C(=O)c2cccnc2)C1: 0.0

## C6H14N2O2 (±0.5 kcal/mol)

CN(C)C(C)(C)C[N+](=O)[O-]: 76.5
C[C@H](CC[N+](=O)[O-])N(C)C: 75.0
C[C@H](CCN(C)C)[N+](=O)[O-]: 72.9
CN(C)CC(C)(C)[N+](=O)[O-]: 71.8
CC(=O)NCC[N+](C)(C)[O-]: 47.7
CC(=O)O[C@H](N)CN(C)C: 6.4
CN(C)[C@H](N)CCC(=O)O: 1.4
CC(=O)O[C@H](CN)CCN: 0.0

## C7H14NOP (±0.2 kcal/mol)

CP(C)[C@H](C=O)/C=C\CN: 1.2
CP(C)[C@H](C=O)/C=C/CN: 0.0